Heats of reaction, calculated (isolated molecules, 298.15 K, from a machine-learned potential, ±3 kJ/mol)

reaction: type | heat of reaction (kJ/mol)
- O=C1OC(Cl)C(Cl)C1C(F)(F)F + hydrogen chloride, Cl → O=C1OC(Cl)CC1C(F)(F)F + chlorine, ClCl: reverse of the chlorination of a saturated carbon | 99
- O=C1OC(Cl)C(Cl)C1Cl + hydrogen chloride, Cl → O=C1OC(Cl)CC1Cl + chlorine, ClCl: reverse of the chlorination of a saturated carbon | 105
- O=C1OC=CC1O + hydrogen chloride, Cl → O=C1OC(Cl)CC1O: reverse of the loss of hydrogen chloride | -75
- O=C1OC(Cl)CC1c1cccc([N+](=O)[O-])c1 + water, O → O=C1OC(Cl)CC1c1ccccc1 + nitric acid, O[N+](=O)[O-]: reverse of the nitration of the aromatic ring with nitric acid | 125
- O=C1OC(F)CC1(Cl)C(F)(F)F + hydrogen chloride, Cl → O=C1OC(F)CC1C(F)(F)F + chlorine, ClCl: reverse of the chlorination of a saturated carbon | 89
- C=C1CC(F)OC1=O + water, O → O=C1OC(F)CC1CO: reverse of the loss of water | -42